# Computed reaction enthalpies from bond strengths (gas phase, 298.15 K, bond dissociation enthalpies in kcal/mol, machine-learned potential, ±0.5 kcal/mol)

CC(=O)CCC(C)Cl + bromine, BrBr -> hydrogen bromide, Br + CC(=O)CCC(Cl)CBr
Broken: H-C in CC(=O)CCC(C)Cl 101.7, Br-Br in bromine, BrBr 46.0
Formed: H-Br in hydrogen bromide, Br 87.2, C-Br in CC(=O)CCC(Cl)CBr 69.8
ΔH = 147.7 - 157.0 = -9.3 kcal/mol

CC(=O)CCC(Cl)C(F)(F)F + methane, C -> acetone, CC(C)=O + CCC(Cl)C(F)(F)F
Broken: C-C in CC(=O)CCC(Cl)C(F)(F)F 85.1, C-H in methane, C 104.7
Formed: C-C in acetone, CC(C)=O 84.2, C-H in CCC(Cl)C(F)(F)F 102.1
ΔH = 189.8 - 186.3 = 3.5 kcal/mol

CC(=O)CCC(Cl)CC(=O)O + methane, C -> CCC(Cl)CCC(C)=O + formic acid, O=CO
Broken: C-C in CC(=O)CCC(Cl)CC(=O)O 91.6, C-H in methane, C 104.7
Formed: C-C in CCC(Cl)CCC(C)=O 89.9, C-H in formic acid, O=CO 98.4
ΔH = 196.3 - 188.3 = 8.0 kcal/mol